# Geometry and vibrations of CC(=O)OOC(=O)C[C@@H]1CO1, C6H8O5, computed (isolated molecules, Å, at the energy minimum)

19
CC(=O)OOC(=O)C[C@@H]1CO1
H 1.43 2.36 3.11
H -0.89 -2.90 -0.30
C -1.02 -1.83 -0.40
C -1.29 -0.17 -2.35
O 0.75 1.60 0.05
O -1.77 -1.47 -2.74
C -0.70 -1.39 -1.81
C -0.07 -1.15 0.54
H -0.77 0.37 -3.13
H -1.97 0.40 -1.73
C 1.85 2.19 2.12
O 1.09 -1.38 0.69
H -2.05 -1.56 -0.17
H 0.26 -1.72 -2.19
C 0.88 1.48 1.23
H 2.14 3.12 1.65
H 2.73 1.55 2.24
O -0.75 -0.14 1.18
O 0.15 0.61 2.01

Vibrational wavenumbers, cm⁻¹: 27, 37, 67, 74, 90, 108, 174, 300, 342, 351, 379, 398, 454, 587, 607, 695, 759, 836, 862, 875, 882, 935, 959, 1001, 1015, 1057, 1066, 1103, 1152, 1165, 1184, 1216, 1263, 1293, 1329, 1404, 1445, 1482, 1483, 1487, 1537, 1839, 1867, 3070, 3083, 3124, 3142, 3152, 3159, 3183, 3223
Zero-point energy: 89.1 kcal/mol
Entropy at 298.15 K (vibrations below 60 cm^-1 counted as 60): 450.4 J/(mol K)
Rotational constants (GHz): 2.337, 0.648, 0.576